Reaction thermochemistry, calculated (gas phase, 298.15 K, from a machine-learned potential, ±0.02 eV)

reaction	type	ΔH (eV)	Gibbs energy of reaction (eV)
CC(CCl)C(F)(F)F + O (water) -> CC(CO)C(F)(F)F + Cl (hydrogen chloride)	exchange of chlorine for hydroxyl	0.227	0.257
CC(CCl)C(F)(F)F + ClCl (chlorine) -> CC(C(Cl)Cl)C(F)(F)F + Cl (hydrogen chloride)	chlorination of a saturated carbon	-1.063	-1.020
CC(CCl)C(F)(F)F + ClCl (chlorine) -> FC(F)(F)C(CCl)CCl + Cl (hydrogen chloride)	chlorination of a saturated carbon	-1.087	-1.052
CC(CCl)C(F)(F)F + C (methane) -> CCC(F)(F)F + CCCl (chloroethane)	exchange of groups with methane	0.068	-0.029
CC(CCl)C(F)(F)F -> C=C(C)C(F)(F)F + Cl (hydrogen chloride)	loss of hydrogen chloride	0.626	0.159